Heats of reaction (calculated, gas phase, 298.15 K, from a machine-learned potential, ±0.6 kcal/mol):

{"reaction": "NC(=O)C(=O)CC(=O)O + O (water) → NC(=O)C(O)(O)CC(=O)O", "type": "hydration of the carbonyl group", "heat_of_reaction_kcal_per_mol": -10.0, "delta_g_kcal_per_mol": 2.4}
{"reaction": "NC(=O)C(=O)CC(=O)O + CO (methanol) → COC(O)(CC(=O)O)C(N)=O", "type": "addition of methanol to the carbonyl group", "heat_of_reaction_kcal_per_mol": -13.7, "delta_g_kcal_per_mol": -0.1}
{"reaction": "NC(=O)C(=O)CC(=O)O + CN (methylamine) → CN=C(CC(=O)O)C(N)=O + O (water)", "type": "imine formation with methylamine", "heat_of_reaction_kcal_per_mol": -6.5, "delta_g_kcal_per_mol": -4.5}
{"reaction": "NC(=O)C(=O)CC(=O)O + NO (hydroxylamine) → NC(=O)C(CC(=O)O)=NO + O (water)", "type": "oxime formation", "heat_of_reaction_kcal_per_mol": -13.6, "delta_g_kcal_per_mol": -11.1}
{"reaction": "NC(=O)C(=O)CC(=O)O + C#N (hydrogen cyanide) → N#CC(O)(CC(=O)O)C(N)=O", "type": "addition of hydrogen cyanide to the carbonyl group", "heat_of_reaction_kcal_per_mol": -13.1, "delta_g_kcal_per_mol": -1.3}
{"reaction": "NC(=O)C(=O)CC(=O)O + CN (methylamine) → CNC(=O)CC(=O)C(N)=O + O (water)", "type": "condensation of the acid with methylamine", "heat_of_reaction_kcal_per_mol": -9.2, "delta_g_kcal_per_mol": -8.2}
{"reaction": "NC(=O)C(=O)CC(=O)O + CO (methanol) → COC(=O)CC(=O)C(N)=O + O (water)", "type": "esterification with methanol", "heat_of_reaction_kcal_per_mol": -5.4, "delta_g_kcal_per_mol": -4.0}
{"reaction": "NC(=O)C(=O)CC(=O)O + ClCl (chlorine) → NC(=O)C(=O)C(Cl)C(=O)O + Cl (hydrogen chloride)", "type": "chlorination of a saturated carbon", "heat_of_reaction_kcal_per_mol": -22.0, "delta_g_kcal_per_mol": -21.2}